Geometry, computed (isolated molecules, Å, at the energy minimum)

25
C6H14N2O3
C 0.307 1.000 -0.566
H -0.170 0.800 -1.526
O 0.000 0.528 1.801
H 1.453 -3.467 0.329
H 0.134 -1.891 1.141
O 1.329 2.729 0.728
H -1.877 -0.664 -0.634
N -0.412 -1.753 0.310
H 1.578 2.544 -1.328
C 1.053 -3.412 -0.681
H 0.607 1.273 1.878
C -0.686 0.681 0.555
H 1.856 -3.193 -1.380
O -0.510 -2.106 -1.928
C -1.359 -0.667 0.320
C 0.802 2.428 -0.570
H 1.153 0.320 -0.469
H -0.015 3.113 -0.810
H -2.398 1.433 1.310
H -2.082 -0.827 1.122
H 1.686 3.617 0.724
H -1.334 2.573 0.872
H 0.632 -4.378 -0.951
N -1.726 1.683 0.594
C -0.021 -2.363 -0.840
SMILES: CC(=O)NC[C@@](N)(O)CCO

30
C10H13N3O4
H 0.789 -3.804 3.428
H 2.088 -1.565 0.351
C -0.526 3.334 -1.723
O -0.942 -3.390 0.666
H -1.358 -0.812 0.931
C 0.440 3.220 -0.735
N 1.866 -0.628 0.039
O -1.715 4.746 -3.104
C -0.857 0.971 -1.760
C -0.273 -3.121 1.658
H -0.791 -4.551 3.127
C 0.116 -4.174 2.658
N -0.861 4.669 -2.234
O -0.265 5.624 -1.757
H 1.513 1.835 0.498
H 0.709 -1.696 2.725
H -0.117 0.171 1.729
C -1.182 2.232 -2.246
H -1.925 2.369 -3.016
H -1.340 0.092 -2.156
C 0.441 -0.555 -0.217
C -0.290 -0.717 1.128
C 0.112 0.823 -0.771
H 0.929 4.105 -0.359
N 0.154 -1.861 1.907
H 0.584 -5.000 2.129
H -0.407 -2.261 -0.658
C 0.754 1.954 -0.261
O -0.009 -1.519 -1.144
H 2.359 -0.490 -0.836
SMILES: CC(=O)NC[C@@](N)(O)c1ccc([N+](=O)[O-])cc1

21
C5H10N2O4
N 1.354 -1.836 2.418
O -1.703 -1.214 -0.374
H -1.553 -1.984 0.204
H -2.189 0.728 0.951
O 0.748 2.012 -0.308
H 0.928 -1.461 -0.587
C 0.444 -1.918 1.426
H -0.661 1.321 1.217
C 0.595 -0.920 0.298
H 1.980 -1.058 2.483
H 0.503 1.549 -3.353
H 1.248 -2.447 3.208
O -0.627 0.489 -1.254
C 0.108 2.242 -2.613
H 1.318 -0.144 0.536
C 0.128 1.593 -1.261
N -1.218 0.487 1.091
C -0.757 -0.282 -0.016
O -0.430 -2.774 1.415
H -0.918 2.470 -2.892
H 0.704 3.146 -2.588
SMILES: CC(=O)O[C@@](N)(O)CC(N)=O

30
C11H15NO3
H -0.639 -1.918 2.448
H 1.358 3.916 -1.347
O 0.583 -2.939 0.427
C -1.308 -0.461 -1.214
C 0.760 -0.419 1.808
C 0.121 2.926 0.105
C -0.517 -1.237 1.605
H -0.035 0.954 -2.134
O -2.369 -0.335 -0.651
H 2.749 0.105 0.031
H -1.698 0.922 -2.772
H 0.759 -0.065 2.842
C 1.232 3.042 -0.724
H 1.624 -1.073 1.699
C 0.911 0.776 0.901
C -0.873 0.317 -2.415
O -0.347 -1.322 -0.835
C 2.179 2.023 -0.746
N -1.697 -2.933 0.174
H 3.045 2.102 -1.389
H -1.395 -0.594 1.572
H -0.901 1.728 1.556
C 2.014 0.899 0.058
H -2.514 -2.341 0.091
H 0.482 -3.581 -0.285
H -0.622 3.711 0.129
C -0.034 1.804 0.911
H -0.531 -0.363 -3.193
C -0.527 -2.117 0.361
H -1.808 -3.528 0.985
SMILES: CC(=O)O[C@@](N)(O)CCc1ccccc1

19
C4H10N2O3
H -0.694 -0.055 2.706
H 3.333 0.631 -1.029
H -1.500 -0.725 -1.160
N -1.206 -1.099 -0.268
H -0.823 1.573 -0.566
H 2.733 -1.011 -0.835
C -1.229 -0.090 0.749
C 1.228 0.418 -1.274
O 0.450 0.585 -2.175
H -2.997 -0.142 1.502
H -1.805 -1.870 -0.005
H -0.319 1.814 1.124
N -0.801 -0.738 1.968
H 2.830 -0.298 -2.464
C 2.626 -0.099 -1.418
H 0.091 -1.188 1.816
C -0.380 1.101 0.307
O -2.491 0.504 1.000
O 0.954 0.687 0.022
SMILES: CC(=O)OCC(N)(N)O

29
C8H17NO3
H 1.317 1.817 2.710
H -1.494 -0.172 1.292
H -0.014 -2.303 0.477
C -2.992 -1.911 -2.358
H -1.423 0.896 -0.135
H 0.049 2.399 -0.206
C 1.153 0.803 0.816
H -3.989 -1.902 -1.921
H 1.609 2.872 0.447
C 2.621 0.386 0.912
O -1.823 0.189 -2.309
C -1.168 -0.082 0.262
C 0.335 -0.352 0.172
O 0.715 -0.517 -1.195
H 0.215 0.103 -1.737
N 0.589 -1.589 0.867
O -1.907 -1.085 -0.454
C 0.635 1.121 2.220
H -3.060 -1.753 -3.429
H 3.221 1.243 1.217
H 1.537 1.902 -1.021
C -2.178 -0.816 -1.742
H 2.991 0.038 -0.052
H -0.347 1.595 2.195
H 0.572 0.216 2.823
H -2.542 -2.876 -2.141
H 1.539 -1.885 0.684
H 2.766 -0.397 1.657
C 1.074 2.062 -0.049
SMILES: CC(=O)OC[C@@](N)(O)C(C)(C)C